**Bond lengths and angles, computed (gas phase, atoms numbered as in the SMILES, hydrogens last)**

**C=C(/C=C/CC(=O)O)S(C)(=O)=O**

| bond | length (Å) |
| --- | --- |
| C1=C2 | 1.338 |
| C2-C3 | 1.462 |
| C3=C4 | 1.337 |
| C4-C5 | 1.491 |
| C5-C6 | 1.509 |
| C6=O7 | 1.203 |
| C6-O8 | 1.346 |
| C2-S9 | 1.780 |
| S9-C10 | 1.766 |
| S9=O11 | 1.435 |
| S9=O12 | 1.433 |

| angle | value (degrees) |
| --- | --- |
| C1-C2-C3 | 123.4 |
| C1-C2-S9 | 116.5 |
| C3-C2-S9 | 120.0 |
| C2-C3-C4 | 126.5 |
| C3-C4-C5 | 122.9 |
| C4-C5-C6 | 110.9 |
| C5-C6-O7 | 125.6 |
| C5-C6-O8 | 111.5 |
| O7-C6-O8 | 122.9 |
| C2-S9-C10 | 103.1 |
| C2-S9-O11 | 108.5 |
| C2-S9-O12 | 108.1 |
| C10-S9-O11 | 108.2 |
| C10-S9-O12 | 108.0 |

**CC(=O)CCO/C=C/CCO**

| bond | length (Å) |
| --- | --- |
| C1-C2 | 1.500 |
| C2=O3 | 1.215 |
| C2-C4 | 1.516 |
| C4-C5 | 1.527 |
| C5-O6 | 1.420 |
| O6-C7 | 1.366 |
| C7=C8 | 1.333 |
| C8-C9 | 1.496 |
| C9-C10 | 1.528 |
| C10-O11 | 1.413 |

| angle | value (degrees) |
| --- | --- |
| C1-C2-O3 | 122.4 |
| C1-C2-C4 | 117.2 |
| O3-C2-C4 | 120.4 |
| C2-C4-C5 | 113.3 |
| C4-C5-O6 | 112.1 |
| C5-O6-C7 | 117.9 |
| O6-C7-C8 | 128.6 |
| C7-C8-C9 | 122.5 |
| C8-C9-C10 | 111.5 |
| C9-C10-O11 | 112.9 |

**CC(=O)CCO/C=C\CCO**

| bond | length (Å) |
| --- | --- |
| C1-C2 | 1.501 |
| C2=O3 | 1.214 |
| C2-C4 | 1.515 |
| C4-C5 | 1.513 |
| C5-O6 | 1.422 |
| O6-C7 | 1.361 |
| C7=C8 | 1.333 |
| C8-C9 | 1.497 |
| C9-C10 | 1.525 |
| C10-O11 | 1.417 |

| angle | value (degrees) |
| --- | --- |
| C1-C2-O3 | 122.2 |
| C1-C2-C4 | 116.8 |
| O3-C2-C4 | 121.0 |
| C2-C4-C5 | 112.6 |
| C4-C5-O6 | 109.1 |
| C5-O6-C7 | 116.6 |
| O6-C7-C8 | 121.9 |
| C7-C8-C9 | 124.3 |
| C8-C9-C10 | 110.6 |
| C9-C10-O11 | 112.1 |

**NC/N=C/C=C/c1ccncc1**

| bond | length (Å) |
| --- | --- |
| N1-C2 | 1.444 |
| C2-N3 | 1.459 |
| N3=C4 | 1.275 |
| C4-C5 | 1.453 |
| C5=C6 | 1.343 |
| C6-C7 | 1.463 |
| C7:C8 | 1.394 |
| C8:C9 | 1.390 |
| C9:N10 | 1.334 |
| N10:C11 | 1.338 |
| C11:C12 | 1.386 |
| C12:C7 | 1.397 |

| angle | value (degrees) |
| --- | --- |
| N1-C2-N3 | 113.1 |
| C2-N3-C4 | 116.8 |
| N3-C4-C5 | 121.2 |
| C4-C5-C6 | 122.0 |
| C5-C6-C7 | 125.8 |
| C6-C7-C8 | 119.8 |
| C6-C7-C12 | 123.3 |
| C8-C7-C12 | 116.8 |
| C7-C8-C9 | 119.5 |
| C8-C9-N10 | 123.8 |
| C9-N10-C11 | 116.5 |
| N10-C11-C12 | 124.1 |
| C11-C12-C7 | 119.2 |

**NC/N=C/C=C\c1ccncc1**

| bond | length (Å) |
| --- | --- |
| N1-C2 | 1.444 |
| C2-N3 | 1.459 |
| N3=C4 | 1.276 |
| C4-C5 | 1.458 |
| C5=C6 | 1.344 |
| C6-C7 | 1.470 |
| C7:C8 | 1.396 |
| C8:C9 | 1.388 |
| C9:N10 | 1.336 |
| N10:C11 | 1.335 |
| C11:C12 | 1.389 |
| C12:C7 | 1.395 |

| angle | value (degrees) |
| --- | --- |
| N1-C2-N3 | 113.0 |
| C2-N3-C4 | 116.6 |
| N3-C4-C5 | 120.2 |
| C4-C5-C6 | 126.0 |
| C5-C6-C7 | 127.0 |
| C6-C7-C8 | 119.9 |
| C6-C7-C12 | 123.1 |
| C8-C7-C12 | 116.9 |
| C7-C8-C9 | 119.4 |
| C8-C9-N10 | 123.9 |
| C9-N10-C11 | 116.5 |
| N10-C11-C12 | 124.0 |
| C11-C12-C7 | 119.3 |

**CC(C)COC(=O)CN=[N+]=[N-]**

| bond | length (Å) |
| --- | --- |
| C1-C2 | 1.522 |
| C2-C3 | 1.524 |
| C2-C4 | 1.517 |
| C4-O5 | 1.443 |
| O5-C6 | 1.337 |
| C6=O7 | 1.201 |
| C6-C8 | 1.516 |
| C8-N9 | 1.456 |
| N9=N10 | 1.238 |
| N10=N11 | 1.132 |

| angle | value (degrees) |
| --- | --- |
| C1-C2-C3 | 111.3 |
| C1-C2-C4 | 111.3 |
| C3-C2-C4 | 108.5 |
| C2-C4-O5 | 112.0 |
| C4-O5-C6 | 115.5 |
| O5-C6-O7 | 125.4 |
| O5-C6-C8 | 109.9 |
| O7-C6-C8 | 124.7 |
| C6-C8-N9 | 113.2 |
| C8-N9-N10 | 114.4 |
| N9-N10-N11 | 172.4 |